Calculated geometry (isolated molecules, Å, at the energy minimum)

40
C14H17N5O4
H -1.764 -0.420 -3.281
H -0.690 -2.813 -2.268
N 3.311 -0.591 2.404
H -0.329 2.030 3.324
C 3.268 0.422 1.537
O 0.015 2.078 -0.767
C -3.385 -1.516 0.896
C -3.004 -1.944 -0.365
C 0.508 1.110 -1.296
C 1.476 -0.366 0.451
C -1.795 -1.531 -0.927
H -4.310 -1.865 1.334
C -1.408 -0.129 1.020
H 0.632 -1.066 -2.461
O 1.005 -1.256 -1.589
H -2.393 -2.591 -2.666
H -2.045 1.806 2.945
O 1.126 1.148 -2.469
H 4.057 2.250 1.214
H -1.115 0.502 3.705
H 1.716 2.312 -4.003
C -0.953 -0.654 -0.218
H 4.761 1.365 2.505
C 0.470 -0.307 -0.698
H 1.771 3.116 -2.407
N 4.247 1.363 1.643
H -3.638 -2.618 -0.924
H 0.818 -2.297 1.205
H 0.210 2.860 -3.208
N -0.638 0.806 1.693
N 2.421 -1.571 2.258
C 1.524 -1.484 1.293
C -1.498 -2.088 -2.299
C 1.207 2.454 -3.057
O -1.085 -1.097 -3.245
N 2.368 0.592 0.549
C -1.068 1.312 2.977
H -0.272 1.517 1.074
H -2.923 -0.237 2.540
C -2.600 -0.605 1.579
SMILES: CNc1cccc(CO)c1[C@@](O)(C(=O)OC)c1cnnc(N)n1

57
C20H34N2O
H 1.481 -1.443 -1.745
H 1.980 -3.893 -1.432
C 0.365 2.102 -3.108
H -1.029 3.717 1.924
C -3.135 1.004 -0.063
H -0.032 -1.077 2.126
H -2.071 -1.748 1.700
C -2.523 -0.772 1.522
H -1.857 -0.009 -2.488
N 0.774 4.330 2.698
H -3.581 -0.863 1.772
C -0.023 3.434 2.186
C 0.091 0.747 0.136
C -3.209 -1.382 -0.746
H 1.879 0.704 -1.115
H 2.697 1.757 2.743
C -0.928 0.224 -1.975
H -0.029 1.833 -4.089
H 2.049 -2.213 1.115
H -4.231 -1.412 -0.366
H -2.788 -2.380 -0.631
O 1.969 3.663 2.956
C -0.144 2.077 -0.591
H 0.863 -4.042 -0.074
H 2.178 0.251 0.533
H 4.325 -2.697 0.249
H -4.174 0.881 0.248
N 0.002 0.955 1.608
C 0.598 2.155 2.062
H -2.683 1.750 0.588
C 2.200 -2.322 0.035
C -0.229 -1.630 -0.454
C 1.462 0.141 -0.282
H 0.568 3.173 -3.109
H 0.184 0.043 3.466
C 3.659 -2.018 -0.285
H 1.314 1.580 -2.979
C 1.266 -1.341 -0.677
H 2.564 -4.456 0.134
H 0.760 2.688 -0.597
C 1.878 -3.761 -0.352
H -0.618 -2.306 -1.216
H -3.141 1.384 -1.084
H 1.539 -0.328 2.393
C -0.623 1.731 -2.009
H -3.264 -1.157 -1.809
H 3.935 -0.998 -0.018
C 0.457 -0.161 2.432
H -0.912 2.648 -0.076
C 1.839 2.383 2.571
H 3.842 -2.144 -1.354
H -0.377 -2.128 0.506
C -0.943 -0.270 -0.497
H -2.078 -0.042 2.190
C -2.410 -0.340 0.054
H -1.544 2.283 -2.203
H -0.143 -0.305 -2.520
SMILES: CC(C)[C@@H]1C[C@@]2(N(C)c3cnoc3)C[C@@H](C)C[C@@]2(C(C)(C)C)C1

57
C20H34N2O
H 1.414 -1.255 3.695
H 1.799 -1.231 -3.886
H 0.387 2.854 -1.054
C -0.758 -0.110 0.082
H -0.491 -1.976 -0.978
C -0.127 2.515 -0.146
H 3.192 1.408 -3.307
H -0.865 -0.637 -2.037
C 1.839 -1.587 2.751
H 0.360 0.239 3.213
C 1.399 -2.801 0.681
H 0.877 1.253 -2.375
H 0.044 -3.396 2.863
C -0.325 -0.913 -1.137
C -0.065 0.541 2.263
C 0.766 -1.787 1.654
C 2.969 0.777 -2.447
O -3.215 2.565 -2.820
H 1.413 0.328 -4.614
H -0.799 3.321 0.171
H -2.184 2.358 1.621
C 1.187 -0.563 -1.264
C 1.612 0.025 0.124
C -1.616 0.369 2.279
H -0.931 -1.951 3.048
H -1.718 3.698 -1.975
H 1.784 1.092 0.036
C -2.159 2.720 -1.988
C -0.385 -2.550 2.324
H 3.241 1.329 -1.548
H 0.142 -0.624 -3.858
H -1.086 -2.959 1.598
H -2.894 0.087 0.532
N -3.665 1.268 -2.731
C -1.990 -0.347 0.952
H 2.607 -0.873 2.456
H -3.075 -0.365 -1.643
H 3.612 -0.104 -2.506
H 0.178 1.594 2.157
N -0.897 1.316 -0.401
H 1.749 -1.480 -1.449
H -3.427 1.524 2.548
H 2.355 -2.466 0.286
H -1.897 -0.268 3.118
H 0.612 2.385 0.625
C -2.891 0.672 -1.861
C 1.502 0.358 -2.451
C 1.188 -0.332 -3.776
H 0.754 -3.077 -0.147
H -2.176 -1.406 1.104
H 2.330 -2.542 2.943
C -1.888 1.549 -1.332
H 1.593 -3.713 1.247
C 0.436 -0.314 1.069
H -2.021 2.195 3.373
H 2.556 -0.401 0.457
C -2.353 1.690 2.464
SMILES: CC(C)[C@@H]1C[C@@]2(N(C)c3cnoc3)C[C@H](C)C[C@]2(C(C)(C)C)C1

57
C20H34N2O
C 1.420 -2.812 0.385
H -4.230 -0.663 -0.844
H -1.367 -2.602 0.071
H -2.412 -1.610 1.098
H 2.972 -2.470 1.851
H -3.242 -1.657 -2.506
H -1.686 1.266 -2.398
C -0.974 1.373 -1.583
C -2.208 -1.365 -2.323
N 1.059 1.472 0.339
H 1.112 -0.679 -1.949
H 2.532 -4.416 -0.560
H -0.082 1.817 -2.016
C -0.167 0.606 0.512
H -0.021 -1.923 -1.563
H 0.232 1.516 3.246
H -3.514 0.508 0.235
H -0.522 -1.257 1.600
C 2.050 -3.047 1.754
C 1.613 1.976 1.500
O 3.002 3.003 2.923
H 1.901 -3.229 -1.702
C -2.232 -1.945 0.077
C -0.698 0.039 -0.849
C 1.130 1.955 2.850
H -1.392 4.373 0.201
H 0.133 3.703 -0.377
C 1.999 1.534 -0.759
C -2.099 -0.770 -0.898
H 3.570 2.935 0.944
H -1.602 -2.258 -2.460
H 1.383 -2.752 2.563
H 2.116 -0.837 0.156
C -0.942 3.720 -0.547
C -1.248 1.612 0.891
C 0.412 -1.005 -1.182
H 2.299 -4.100 1.890
H 3.291 -2.829 -0.693
C 2.801 2.645 1.634
H 2.222 2.583 -0.984
H -0.925 2.342 1.627
H 2.947 1.040 -0.507
H -2.125 1.109 1.294
H 1.610 1.085 -1.657
C -3.402 0.039 -0.736
H 0.475 -3.362 0.346
C 2.334 -3.354 -0.710
C 0.302 -0.635 1.263
N 1.943 2.556 3.679
H -2.610 2.419 -0.591
H -3.526 0.793 -1.510
H -1.129 4.160 -1.528
H -3.096 -2.540 -0.223
H -1.926 -0.648 -3.093
H 0.916 -0.403 2.130
C -1.534 2.317 -0.469
C 1.137 -1.326 0.161
SMILES: CC(C)[C@@H]1C[C@]2(N(C)c3cnoc3)C[C@@H](C)C[C@@]2(C(C)(C)C)C1